Distorted molecules, calculated forces (meV/Å, ±9) and positions (Å). Atoms in the order of the SMILES, hydrogens last

CC(C)(C)C/C(=N/O)Oc1ccccc1

Energy above the relaxed shape: 2109 meV

atom Fx Fy Fz x y z
C1 -2514 4101 -1475 0.812 -3.112 0.222
C2 -2962 780 -652 1.334 -1.583 0.201
C3 3896 -2560 -150 1.001 -0.890 1.559
C4 876 -4425 -389 2.772 -1.429 -0.193
C5 5987 -390 -1797 0.416 -0.863 -0.901
C6 -2028 -1126 359 0.895 0.548 -1.189
N7 -667 1881 1909 1.613 0.819 -2.224
O8 2662 -2369 -4028 1.854 2.232 -2.250
O9 2888 112 -1416 0.415 1.502 -0.251
C10 -1732 -785 2287 -0.893 1.664 -0.055
C11 -793 -645 -4637 -1.306 1.919 1.302
C12 -637 1144 3386 -2.662 2.014 1.491
C13 1610 -37 -467 -3.634 1.832 0.509
C14 -3085 817 2115 -3.170 1.521 -0.799
C15 1312 69 -2830 -1.841 1.421 -1.026
H16 2386 -467 -266 -0.356 -3.040 0.395
H17 8 -313 -86 1.026 -3.565 -0.735
H18 1127 -1814 2174 1.299 -3.528 1.010
H19 -834 701 -405 1.584 -1.515 2.309
H20 -322 722 -19 1.474 0.071 1.606
H21 -2013 291 451 -0.005 -0.945 1.787
H22 141 975 -62 3.199 -0.464 -0.264
H23 -236 1002 -314 3.359 -2.077 0.523
H24 -288 1451 1062 2.949 -2.050 -1.155
H25 -520 190 605 0.663 -1.393 -1.854
H26 -3655 -26 857 -0.556 -0.958 -0.690
H27 -2277 1621 3315 1.385 2.602 -1.580
H28 1390 360 1930 -0.554 2.031 1.986
H29 -81 -784 -2137 -2.922 2.339 2.582
H30 -506 -157 -279 -4.648 2.015 0.787
H31 695 -270 -231 -3.964 1.468 -1.544
H32 175 -45 1185 -1.555 1.270 -2.099

NC[C@H](O)CC1CC1

Energy above the relaxed shape: 1565 meV

atom Fx Fy Fz x y z
N1 1323 -247 -779 -1.048 -1.941 -2.399
C2 471 -2556 -1067 -1.210 -0.676 -1.617
C3 3234 -3476 -3077 -0.259 -0.626 -0.483
O4 675 4012 4596 -0.278 -1.845 0.220
C5 -2582 5908 4376 -0.420 0.458 0.368
C6 -769 -1194 -823 0.580 0.644 1.530
C7 1807 -1913 4037 1.839 1.340 1.197
C8 271 -1259 -4282 0.836 1.951 2.216
H9 -1754 324 1283 -0.190 -1.956 -3.035
H10 546 597 507 -1.856 -2.231 -2.963
H11 469 2258 -1386 -1.133 0.142 -2.230
H12 -2066 -184 843 -2.176 -0.669 -1.245
H13 -462 253 -46 0.777 -0.586 -0.915
H14 -1138 -4014 -3817 -0.454 -2.509 -0.328
H15 -17 -2010 97 -0.415 1.519 -0.121
H16 1396 5 -512 -1.485 0.411 0.821
H17 70 -153 -259 0.648 -0.197 2.209
H18 -1423 1031 -1204 2.766 0.871 1.702
H19 159 922 -1667 1.974 1.741 0.257
H20 -752 1283 304 0.347 2.765 1.776
H21 542 414 2878 1.107 1.837 3.181